## Reaction thermochemistry, calculated (gas phase, 298.15 K, ±0.6 kcal/mol)

| reaction | type | reaction enthalpy (kcal/mol) |
| --- | --- | --- |
| C=Cc1coc(O)n1 + O[N+](=O)[O-] (nitric acid) → C=Cc1nc(O)oc1[N+](=O)[O-] + O (water) | nitration of the aromatic ring with nitric acid | -24.0 |
| C=Cc1coc(O)n1 + Br (hydrogen bromide) → Oc1nc(CCBr)co1 | addition of hydrogen bromide to the C=C bond | -14.6 |
| C=Cc1coc(O)n1 + BrBr (bromine) → Oc1nc(C(Br)CBr)co1 | addition of bromine to the C=C bond | -25.4 |
| C=Cc1coc(O)n1 + C=CC=C (1,3-butadiene) → Oc1nc(C2CC=CCC2)co1 | Diels-Alder reaction with 1,3-butadiene | -37.4 |
| C=Cc1coc(O)n1 + Br (hydrogen bromide) → CC(Br)c1coc(O)n1 | addition of hydrogen bromide to the C=C bond | -15.0 |
| C=Cc1coc(O)n1 + ClCl (chlorine) → C=Cc1nc(O)oc1Cl + Cl (hydrogen chloride) | chlorination of the aromatic ring | -25.5 |
| C=Cc1coc(O)n1 + O (water) → CC(O)c1coc(O)n1 | addition of water to the C=C bond | -8.9 |
| C=Cc1coc(O)n1 + [H][H] (hydrogen) → CCc1coc(O)n1 | hydrogenation of the C=C bond | -27.9 |
| C=Cc1coc([N+](=O)[O-])n1 + Br (hydrogen bromide) → CC(Br)c1coc([N+](=O)[O-])n1 | addition of hydrogen bromide to the C=C bond | -14.6 |
| C=Cc1coc([N+](=O)[O-])n1 + C=CC=C (1,3-butadiene) → O=[N+]([O-])c1nc(C2CC=CCC2)co1 | Diels-Alder reaction with 1,3-butadiene | -38.3 |
| C=Cc1coc([N+](=O)[O-])n1 + ClCl (chlorine) → C=Cc1nc([N+](=O)[O-])oc1Cl + Cl (hydrogen chloride) | chlorination of the aromatic ring | -25.1 |
| C=Cc1coc([N+](=O)[O-])n1 + Cl (hydrogen chloride) → CC(Cl)c1coc([N+](=O)[O-])n1 | addition of hydrogen chloride to the C=C bond | -13.5 |
| C=Cc1coc([N+](=O)[O-])n1 + C (methane) → C=C (ethylene) + Cc1coc([N+](=O)[O-])n1 | exchange of groups with methane | 6.3 |
| C=Cc1coc([N+](=O)[O-])n1 + O[N+](=O)[O-] (nitric acid) → C=Cc1nc([N+](=O)[O-])oc1[N+](=O)[O-] + O (water) | nitration of the aromatic ring with nitric acid | -19.9 |
| C=Cc1coc([N+](=O)[O-])n1 + Br (hydrogen bromide) → O=[N+]([O-])c1nc(CCBr)co1 | addition of hydrogen bromide to the C=C bond | -15.0 |
| C=Cc1coc([N+](=O)[O-])n1 + Cl (hydrogen chloride) → O=[N+]([O-])c1nc(CCCl)co1 | addition of hydrogen chloride to the C=C bond | -12.8 |
| C=Cc1cocn1 + O (water) → OCCc1cocn1 | addition of water to the C=C bond | -8.4 |
| C=Cc1cocn1 + Br (hydrogen bromide) → CC(Br)c1cocn1 | addition of hydrogen bromide to the C=C bond | -15.1 |
| C=Cc1cocn1 + BrBr (bromine) → BrCC(Br)c1cocn1 | addition of bromine to the C=C bond | -25.5 |
| C=Cc1cocn1 + Cl (hydrogen chloride) → CC(Cl)c1cocn1 | addition of hydrogen chloride to the C=C bond | -13.7 |
| C=Cc1cocn1 + Br (hydrogen bromide) → BrCCc1cocn1 | addition of hydrogen bromide to the C=C bond | -14.9 |
| C=Cc1cocn1 + C=CC=C (1,3-butadiene) → C1=CCC(c2cocn2)CC1 | Diels-Alder reaction with 1,3-butadiene | -37.5 |
| C=Cc1cocn1 + O[N+](=O)[O-] (nitric acid) → C=Cc1ncoc1[N+](=O)[O-] + O (water) | nitration of the aromatic ring with nitric acid | -23.3 |
| C=Cc1cocn1 + ClCl (chlorine) → C=Cc1coc(Cl)n1 + Cl (hydrogen chloride) | chlorination of the aromatic ring | -25.9 |
| C=Cc1nc(C(=O)O)co1 → C=Cc1ncco1 + O=C=O (carbon dioxide) | loss of carbon dioxide | -4.9 |
| C=Cc1nc(C(=O)O)co1 + CN (methylamine) → C=Cc1nc(C(=O)NC)co1 + O (water) | condensation of the acid with methylamine | -10.6 |
| C=Cc1nc(C(=O)O)co1 + O (water) → O=C(O)c1coc(CCO)n1 | addition of water to the C=C bond | -8.8 |
| C=Cc1nc(C(=O)O)co1 + C (methane) → C=Cc1nc(C)co1 + O=CO (formic acid) | exchange of groups with methane | 6.4 |
| C=Cc1nc(C(=O)O)co1 + O (water) → CC(O)c1nc(C(=O)O)co1 | addition of water to the C=C bond | -8.4 |
| C=Cc1nc(C(=O)O)co1 + C=CC=C (1,3-butadiene) → O=C(O)c1coc(C2CC=CCC2)n1 | Diels-Alder reaction with 1,3-butadiene | -38.5 |
| C=Cc1nc(C(=O)O)co1 + Br (hydrogen bromide) → CC(Br)c1nc(C(=O)O)co1 | addition of hydrogen bromide to the C=C bond | -14.1 |
| C=Cc1nc(C(=O)O)co1 + CO (methanol) → C=Cc1nc(C(=O)OC)co1 + O (water) | esterification with methanol | -4.3 |
| C=Cc1nc(C(=O)OC)co1 + Br (hydrogen bromide) → COC(=O)c1coc(C(C)Br)n1 | addition of hydrogen bromide to the C=C bond | -14.6 |
| C=Cc1nc(C(=O)OC)co1 + Cl (hydrogen chloride) → COC(=O)c1coc(CCCl)n1 | addition of hydrogen chloride to the C=C bond | -12.5 |
| C=Cc1nc(C(=O)OC)co1 + O (water) → COC(=O)c1coc(C(C)O)n1 | addition of water to the C=C bond | -9.3 |
| C=Cc1nc(C(=O)OC)co1 + C (methane) → C=C (ethylene) + COC(=O)c1coc(C)n1 | exchange of groups with methane | 5.9 |
| C=Cc1nc(C(=O)OC)co1 + [H][H] (hydrogen) → CCc1nc(C(=O)OC)co1 | hydrogenation of the C=C bond | -28.8 |
| C=Cc1nc(C(=O)OC)co1 + Br (hydrogen bromide) → COC(=O)c1coc(CCBr)n1 | addition of hydrogen bromide to the C=C bond | -14.6 |
| C=Cc1nc(C(=O)OC)co1 + O (water) → C=Cc1nc(C(=O)O)co1 + CO (methanol) | hydrolysis of the C(=O)-O bond | 4.3 |
| C=Cc1nc(C(=O)OC)co1 + C (methane) → C=Cc1nc(C)co1 + COC=O (methyl formate) | exchange of groups with methane | 5.7 |
| C=Cc1nc(C(C)C)co1 + ClCl (chlorine) → C=Cc1nc(C(C)CCl)co1 + Cl (hydrogen chloride) | chlorination of a saturated carbon | -28.7 |
| C=Cc1nc(C(C)C)co1 + Cl (hydrogen chloride) → CC(C)c1coc(CCCl)n1 | addition of hydrogen chloride to the C=C bond | -11.9 |
| C=Cc1nc(C(C)C)co1 + BrBr (bromine) → CC(C)c1coc(C(Br)CBr)n1 | addition of bromine to the C=C bond | -24.4 |
| C=Cc1nc(C(C)C)co1 + [H][H] (hydrogen) → CCc1nc(C(C)C)co1 | hydrogenation of the C=C bond | -28.7 |
| C=Cc1nc(C(C)C)co1 + C (methane) → C=Cc1nc(C)co1 + CCC (propane) | exchange of groups with methane | 4.1 |
| C=Cc1nc(C(C)C)co1 + ClCl (chlorine) → C=Cc1nc(C(C)C)c(Cl)o1 + Cl (hydrogen chloride) | chlorination of the aromatic ring | -26.3 |
| C=Cc1nc(C(C)C)co1 + Br (hydrogen bromide) → CC(C)c1coc(C(C)Br)n1 | addition of hydrogen bromide to the C=C bond | -14.8 |
| C=Cc1nc(C(C)C)co1 + O[N+](=O)[O-] (nitric acid) → C=Cc1nc(C(C)C)c([N+](=O)[O-])o1 + O (water) | nitration of the aromatic ring with nitric acid | -24.4 |
| C=Cc1nc(C(F)(F)F)co1 + BrBr (bromine) → FC(F)(F)c1coc(C(Br)CBr)n1 | addition of bromine to the C=C bond | -23.4 |
| C=Cc1nc(C(F)(F)F)co1 + [H][H] (hydrogen) → CCc1nc(C(F)(F)F)co1 | hydrogenation of the C=C bond | -29.4 |
| C=Cc1nc(C(F)(F)F)co1 + O (water) → OCCc1nc(C(F)(F)F)co1 | addition of water to the C=C bond | -9.4 |
| C=Cc1nc(C(F)(F)F)co1 + Br (hydrogen bromide) → FC(F)(F)c1coc(CCBr)n1 | addition of hydrogen bromide to the C=C bond | -14.5 |
| C=Cc1nc(C(F)(F)F)co1 + O (water) → CC(O)c1nc(C(F)(F)F)co1 | addition of water to the C=C bond | -9.0 |
| C=Cc1nc(C(F)(F)F)co1 + Cl (hydrogen chloride) → CC(Cl)c1nc(C(F)(F)F)co1 | addition of hydrogen chloride to the C=C bond | -11.9 |
| C=Cc1nc(C(F)(F)F)co1 + Cl (hydrogen chloride) → FC(F)(F)c1coc(CCCl)n1 | addition of hydrogen chloride to the C=C bond | -12.4 |
| C=Cc1nc(C(F)(F)F)co1 + C (methane) → C=Cc1nc(C)co1 + FC(F)F (fluoroform) | exchange of groups with methane | 1.6 |
| C=Cc1nc(C(N)=O)co1 + C (methane) → C=C (ethylene) + Cc1nc(C(N)=O)co1 | exchange of groups with methane | 5.9 |
| C=Cc1nc(C(N)=O)co1 + O (water) → CC(O)c1nc(C(N)=O)co1 | addition of water to the C=C bond | -8.7 |
| C=Cc1nc(C(N)=O)co1 + Br (hydrogen bromide) → NC(=O)c1coc(CCBr)n1 | addition of hydrogen bromide to the C=C bond | -13.9 |
| C=Cc1nc(C(N)=O)co1 + C=CC=C (1,3-butadiene) → NC(=O)c1coc(C2CC=CCC2)n1 | Diels-Alder reaction with 1,3-butadiene | -38.3 |
| C=Cc1nc(C(N)=O)co1 + [H][H] (hydrogen) → CCc1nc(C(N)=O)co1 | hydrogenation of the C=C bond | -28.8 |
| C=Cc1nc(C(N)=O)co1 + O[N+](=O)[O-] (nitric acid) → C=Cc1nc(C(N)=O)c([N+](=O)[O-])o1 + O (water) | nitration of the aromatic ring with nitric acid | -15.7 |
| C=Cc1nc(C(N)=O)co1 + O (water) → NC(=O)c1coc(CCO)n1 | addition of water to the C=C bond | -6.7 |
| C=Cc1nc(C(N)=O)co1 + C (methane) → C=Cc1nc(C)co1 + NC=O (formamide) | exchange of groups with methane | 9.5 |